# Calculated geometry of C[Si](C)(C)[C@@H]1O[C@@H]1c1ccc(C(F)(F)F)cc1, C12H15F3OSi (isolated molecules, Å, at the energy minimum)

Rotational constants (GHz): 0.873, 0.205, 0.194

32
C12H15F3OSi
C 2.37 -0.35 1.62
Si 2.25 0.06 -0.20
C 1.19 1.57 -0.46
C 3.95 0.35 -0.91
C 1.56 -1.46 -1.06
O 0.80 -1.30 -2.29
C 0.14 -1.85 -1.17
C -0.96 -1.05 -0.56
C -1.34 -1.28 0.76
C -2.35 -0.53 1.34
C -3.00 0.45 0.59
C -4.12 1.22 1.20
F -4.34 2.38 0.58
F -5.28 0.54 1.16
F -3.89 1.49 2.49
C -2.64 0.67 -0.74
C -1.62 -0.08 -1.31
H 2.93 -1.27 1.79
H 1.38 -0.47 2.06
H 2.88 0.45 2.16
H 1.73 2.45 -0.12
H 0.25 1.51 0.09
H 0.95 1.70 -1.52
H 4.59 -0.52 -0.77
H 3.90 0.55 -1.98
H 4.43 1.20 -0.43
H 2.25 -2.31 -1.13
H -0.07 -2.92 -1.26
H -0.83 -2.04 1.34
H -2.64 -0.70 2.37
H -3.15 1.43 -1.32
H -1.31 0.09 -2.33